Effects of one substituent (computed, isolated molecules, 298.15 K, ±0.6 kcal/mol)

**Bond dissociation enthalpy**

substituent: molecule, product, bond dissociation enthalpy (kcal/mol)
- 4-methoxyphenyl: C=CC(OC(=O)Cc1ccc(OC)cc1)SC, [CH]=C + COc1ccc(CC(=O)O[CH]SC)cc1, 97.3
- isopropyl: C=CC(OC(=O)CC(C)C)SC, [CH]=C + CS[CH]OC(=O)CC(C)C, 96.5
- dimethylphosphino: C=CC(OC(=O)CP(C)C)SC, [CH]=C + CS[CH]OC(=O)CP(C)C, 95.0
- H: C=CC(OC(C)=O)SC, [CH]=C + CS[CH]OC(C)=O, 95.5
- cyano: C=CC(OC(=O)CC#N)SC, [CH]=C + CS[CH]OC(=O)CC#N, 96.6
- methylthio: C=CC(OC(=O)CSC)SC, [CH]=C + CS[CH]OC(=O)CSC, 97.1

**Deprotonation enthalpy**

substituent: molecule, product, deprotonation enthalpy (kcal/mol)
- trifluoromethyl: CC(=O)OCS(=O)(=O)NCC(F)(F)F, CC(=O)O[CH-]S(=O)(=O)NCC(F)(F)F, 354.4
- fluoro: CC(=O)OCS(=O)(=O)NCF, CC(=O)O[CH-]S(=O)(=O)NCF, 360.7
- methoxy: COCNS(=O)(=O)COC(C)=O, COCNS(=O)(=O)[CH-]OC(C)=O, 362.0
- benzyl: CC(=O)OCS(=O)(=O)NCCc1ccccc1, CC(=O)O[CH-]S(=O)(=O)NCCc1ccccc1, 362.4
- chloro: CC(=O)OCS(=O)(=O)NCCl, CC(=O)O[CH-]S(=O)(=O)NCCl, 356.4
- bromo: CC(=O)OCS(=O)(=O)NCBr, CC(=O)O[CH-]S(=O)(=O)NCBr, 358.5
- carbamoyl: CC(=O)OCS(=O)(=O)NCC(N)=O, CC(=O)O[CH-]S(=O)(=O)NCC(N)=O, 353.5
- isopropyl: CC(=O)OCS(=O)(=O)NCC(C)C, CC(=O)O[CH-]S(=O)(=O)NCC(C)C, 363.1
- H: CNS(=O)(=O)COC(C)=O, CNS(=O)(=O)[CH-]OC(C)=O, 363.2
- methylsulfonyl: CC(=O)OCS(=O)(=O)NCS(C)(=O)=O, CC(=O)O[CH-]S(=O)(=O)NCS(C)(=O)=O, 350.8
- methoxycarbonyl: COC(=O)CNS(=O)(=O)COC(C)=O, COC(=O)CNS(=O)(=O)[CH-]OC(C)=O, 363.4
- cyclopropyl: CC(=O)OCS(=O)(=O)NCC1CC1, CC(=O)O[CH-]S(=O)(=O)NCC1CC1, 362.7
- phenyl: CC(=O)OCS(=O)(=O)NCc1ccccc1, CC(=O)O[CH-]S(=O)(=O)NCc1ccccc1, 361.4
- hydroxymethyl: CC(=O)OCS(=O)(=O)NCCO, CC(=O)O[CH-]S(=O)(=O)NCCO, 358.2
- hydroxy: CC(=O)OCS(=O)(=O)NCO, CC(=O)O[CH-]S(=O)(=O)NCO, 358.6
- methyl: CCNS(=O)(=O)COC(C)=O, CCNS(=O)(=O)[CH-]OC(C)=O, 363.3
- ethyl: CCCNS(=O)(=O)COC(C)=O, CCCNS(=O)(=O)[CH-]OC(C)=O, 363.3
- ethynyl: C#CCNS(=O)(=O)COC(C)=O, C#CCNS(=O)(=O)[CH-]OC(C)=O, 361.4
- acetyl: CC(=O)CNS(=O)(=O)COC(C)=O, CC(=O)CNS(=O)(=O)[CH-]OC(C)=O, 361.3
- nitro: CC(=O)OCS(=O)(=O)NC[N+](=O)[O-], CC(=O)O[CH-]S(=O)(=O)NC[N+](=O)[O-], 355.1
- acetoxy: CC(=O)OCNS(=O)(=O)COC(C)=O, CC(=O)O[CH-]S(=O)(=O)NCOC(C)=O, 360.2
- acetamido: CC(=O)NCNS(=O)(=O)COC(C)=O, CC(=O)NCNS(=O)(=O)[CH-]OC(C)=O, 357.4
- cyano: CC(=O)OCS(=O)(=O)NCC#N, CC(=O)O[CH-]S(=O)(=O)NCC#N, 354.9
- formyl: CC(=O)OCS(=O)(=O)NCC=O, CC(=O)O[CH-]S(=O)(=O)NCC=O, 360.3
- carboxy: CC(=O)OCS(=O)(=O)NCC(=O)O, CC(=O)O[CH-]S(=O)(=O)NCC(=O)O, 352.2
- dimethylamino: CC(=O)OCS(=O)(=O)NCN(C)C, CC(=O)O[CH-]S(=O)(=O)NCN(C)C, 366.2
- vinyl: C=CCNS(=O)(=O)COC(C)=O, C=CCNS(=O)(=O)[CH-]OC(C)=O, 362.1
- amino: CC(=O)OCS(=O)(=O)NCN, CC(=O)O[CH-]S(=O)(=O)NCN, 362.6
- tert-butyl: CC(=O)OCS(=O)(=O)NCC(C)(C)C, CC(=O)O[CH-]S(=O)(=O)NCC(C)(C)C, 362.8
- methylthio: CSCNS(=O)(=O)COC(C)=O, CSCNS(=O)(=O)[CH-]OC(C)=O, 358.9
- mercapto: CC(=O)OCS(=O)(=O)NCS, CC(=O)O[CH-]S(=O)(=O)NCS, 358.6
- aminomethyl: CC(=O)OCS(=O)(=O)NCCN, CC(=O)O[CH-]S(=O)(=O)NCCN, 361.0

**Hydrogenation of the C=O bond with [H][H]**

substituent: molecule, product, reaction enthalpy (kcal/mol)
- vinyl: C=CCC(=O)C=C, C=CCC(O)C=C, -14.3
- 4-nitrophenyl: C=CC(=O)Cc1ccc([N+](=O)[O-])cc1, C=CC(O)Cc1ccc([N+](=O)[O-])cc1, -14.4
- trifluoromethyl: C=CC(=O)CC(F)(F)F, C=CC(O)CC(F)(F)F, -16.1
- benzyl: C=CC(=O)CCc1ccccc1, C=CC(O)CCc1ccccc1, -13.6
- 2-furyl: C=CC(=O)Cc1ccco1, C=CC(O)Cc1ccco1, -14.7
- amino: C=CC(=O)CN, C=CC(O)CN, -15.0
- 2-thienyl: C=CC(=O)Cc1cccs1, C=CC(O)Cc1cccs1, -15.2
- fluoro: C=CC(=O)CF, C=CC(O)CF, -16.6
- phenyl: C=CC(=O)Cc1ccccc1, C=CC(O)Cc1ccccc1, -14.4
- dimethylphosphino: C=CC(=O)CP(C)C, C=CC(O)CP(C)C, -12.1
- 4-pyridyl: C=CC(=O)Cc1ccncc1, C=CC(O)Cc1ccncc1, -14.3
- 4-methoxyphenyl: C=CC(=O)Cc1ccc(OC)cc1, C=CC(O)Cc1ccc(OC)cc1, -14.0
- acetamido: C=CC(=O)CNC(C)=O, C=CC(O)CNC(C)=O, -13.8
- trifluoromethoxy: C=CC(=O)COC(F)(F)F, C=CC(O)COC(F)(F)F, -16.9
- trimethylsilyl: C=CC(=O)C[Si](C)(C)C, C=CC(O)C[Si](C)(C)C, -10.4
- allyl: C=CCCC(=O)C=C, C=CCCC(O)C=C, -13.2
- propargyl: C#CCCC(=O)C=C, C#CCCC(O)C=C, -13.3
- chloromethyl: C=CC(=O)CCCl, C=CC(O)CCCl, -13.9
- isopropyl: C=CC(=O)CC(C)C, C=CC(O)CC(C)C, -11.9
- 4-methylphenyl: C=CC(=O)Cc1ccc(C)cc1, C=CC(O)Cc1ccc(C)cc1, -14.3
- carboxymethyl: C=CC(=O)CCC(=O)O, C=CC(O)CCC(=O)O, -12.8
- aminomethyl: C=CC(=O)CCN, C=CC(O)CCN, -13.6
- 4-aminophenyl: C=CC(=O)Cc1ccc(N)cc1, C=CC(O)Cc1ccc(N)cc1, -14.4
- 4-(trifluoromethyl)phenyl: C=CC(=O)Cc1ccc(C(F)(F)F)cc1, C=CC(O)Cc1ccc(C(F)(F)F)cc1, -14.3
- isopropenyl: C=CC(=O)CC(=C)C, C=CC(O)CC(=C)C, -14.2
- methylsulfonyl: C=CC(=O)CS(C)(=O)=O, C=CC(O)CS(C)(=O)=O, -15.7
- methylthio: C=CC(=O)CSC, C=CC(O)CSC, -13.4
- phenoxy: C=CC(=O)COc1ccccc1, C=CC(O)COc1ccccc1, -16.2
- nitro: C=CC(=O)C[N+](=O)[O-], C=CC(O)C[N+](=O)[O-], -18.7
- cyano: C=CC(=O)CC#N, C=CC(O)CC#N, -16.0
- difluoromethyl: C=CC(=O)CC(F)F, C=CC(O)CC(F)F, -15.1
- oxiranyl: C=CC(=O)CC1CO1, C=CC(O)CC1CO1, -14.5
- mercapto: C=CC(=O)CS, C=CC(O)CS, -15.2
- carboxy: C=CC(=O)CC(=O)O, C=CC(O)CC(=O)O, -16.2
- ethynyl: C#CCC(=O)C=C, C#CCC(O)C=C, -15.5
- dimethylamino: C=CC(=O)CN(C)C, C=CC(O)CN(C)C, -15.7
- 4-chlorophenyl: C=CC(=O)Cc1ccc(Cl)cc1, C=CC(O)Cc1ccc(Cl)cc1, -14.3
- H: C=CC(C)=O, C=CC(C)O, -12.7
- silyl: C=CC(=O)C[SiH3], C=CC(O)C[SiH3], -11.8
- chloro: C=CC(=O)CCl, C=CC(O)CCl, -17.1